Bonds broken and formed, computed (isolated molecules, 298.15 K, bond dissociation enthalpies in kJ/mol, ±2 kJ/mol)

Fc1ccc(C(F)Cl)cc1 + Cl (hydrogen chloride) → FC(Cl)Cl + Fc1ccccc1 (fluorobenzene); broken C-C in Fc1ccc(C(F)Cl)cc1 431.9, Cl-H in Cl (hydrogen chloride) 431.1; formed C-Cl in FC(Cl)Cl 337.0, C-H in Fc1ccccc1 (fluorobenzene) 475.6; ΔH 863.0 - 812.6 = 50.4 kJ/mol